Computed isomers (isolated molecules, 298.15 K):

C7H7F3O3 (±0.01 eV)

isomer,enthalpy above the lowest of these (eV)
O=C(/C=C\[C@@H]1CO1)OCC(F)(F)F,0.043
O=C(/C=C/[C@@H]1CO1)OCC(F)(F)F,0.000

C8H13NO2 (±0.02 eV)

isomer,enthalpy above the lowest of these (eV)
C=C[C@@H](N/C=C\C(C)=O)OC,0.332
CC#CC[C@@H](CN)CC(=O)O,0.000

C12H16N4O4 (±0.013 eV)

isomer,enthalpy above the lowest of these (eV)
CO/C(=N\c1nc(CCO)c(N(C)C)o1)c1ncco1,0.189
CO/C(=N/c1nc(CCO)c(N(C)C)o1)c1ncco1,0.000

C15H15F (±0.011 eV)

isomer,enthalpy above the lowest of these (eV)
C=C(C)/C=C/C=C\C=C/c1ccc(F)cc1,0.169
C=C(C)/C=C/C=C/C=C\c1ccc(F)cc1,0.100
C=C(C)/C=C/C=C\C=C\c1ccc(F)cc1,0.061
C=C(C)/C=C/C=C/C=C/c1ccc(F)cc1,0.000

C8H8F6O2S (±0.012 eV)

isomer,enthalpy above the lowest of these (eV)
FC(F)(F)O[C@@]1(C(F)(F)F)CC[C@@H]2SCO[C@H]21,0.447
FC(F)(F)O[C@@]1(C(F)(F)F)CC[C@H]2SCO[C@@H]21,0.426
FC(F)(F)O[C@@]1(C(F)(F)F)CC[C@@H]2SCO[C@@H]21,0.008
FC(F)(F)O[C@@]1(C(F)(F)F)CC[C@H]2SCO[C@H]21,0.000

C12H10BrNS (±0.011 eV)

isomer,enthalpy above the lowest of these (eV)
C=C[C@@H](S/C=C/Br)c1ccc(C#N)cc1,0.041
C=C[C@@H](S/C=C\Br)c1ccc(C#N)cc1,0.000

C5H8F4N2O (±0.02 eV)

isomer,enthalpy above the lowest of these (eV)
N[C@@H](C(=O)NCC(F)F)C(F)F,0.036
N[C@@H](C(=O)NCCF)C(F)(F)F,0.000

C20H29N3O (±0.015 eV)

isomer,enthalpy above the lowest of these (eV)
N[C@@]12CCCCC[C@@H]1[C@H]1NCCC[C@@H]1[C@@H]2C(=O)Nc1ccccc1,0.277
N[C@@]12CCCCC[C@H]1[C@@H]1NCCC[C@@H]1[C@@H]2C(=O)Nc1ccccc1,0.172
N[C@@]12CCCCC[C@@H]1[C@@H]1NCCC[C@H]1[C@@H]2C(=O)Nc1ccccc1,0.098
N[C@@]12CCCCC[C@@H]1[C@H]1NCCC[C@H]1[C@@H]2C(=O)Nc1ccccc1,0.000